**Vibrations (computed, isolated molecules, harmonic)**

C/C(=C/C1CCC1)c1ccc(C)cc1, C14H18:

Frequencies (harmonic, cm-1): 31, 36, 48, 67, 108, 123, 166, 186, 196, 250, 319, 337, 350, 412, 414, 443, 493, 551, 585, 647, 654, 691, 736, 788, 804, 824, 833, 854, 873, 911, 939, 956, 966, 986, 986, 1006, 1022, 1039, 1039, 1064, 1066, 1081, 1125, 1134, 1184, 1203, 1204, 1230, 1244, 1255, 1263, 1265, 1277, 1288, 1306, 1337, 1354, 1408, 1415, 1417, 1434, 1481, 1487, 1490, 1496, 1498, 1500, 1516, 1554, 1611, 1662, 1702, 3030, 3037, 3050, 3053, 3068, 3077, 3092, 3104, 3108, 3114, 3116, 3124, 3127, 3132, 3168, 3168, 3186, 3189
Zero-point energy: 7.635 eV
Entropy at 298.15 K (vibrations below 60 cm^-1 counted as 60): 496.8 J/(mol K)
Rotational constants (GHz): 1.098, 0.392, 0.321

C/C(=C\C1CCC1)c1ccco1, C11H14O:

Frequencies (harmonic, cm-1): 33, 66, 80, 87, 146, 170, 195, 266, 312, 376, 413, 484, 491, 606, 637, 687, 696, 745, 786, 799, 812, 875, 899, 899, 910, 923, 940, 953, 970, 1003, 1035, 1036, 1066, 1087, 1107, 1126, 1179, 1204, 1205, 1239, 1254, 1257, 1257, 1270, 1282, 1306, 1353, 1396, 1416, 1444, 1482, 1491, 1492, 1501, 1516, 1537, 1612, 1704, 3039, 3056, 3058, 3068, 3084, 3096, 3115, 3118, 3133, 3146, 3156, 3260, 3271, 3292
Zero-point energy: 6.076 eV
Entropy at 298.15 K (vibrations below 60 cm^-1 counted as 60): 446.1 J/(mol K)
Rotational constants (GHz): 2.431, 0.430, 0.389

C/C(=C/[C@@H]1CO1)CN, C6H11NO:

Frequencies (harmonic, cm-1): 55, 92, 140, 198, 201, 237, 296, 357, 386, 434, 601, 632, 772, 825, 845, 888, 901, 952, 974, 1056, 1062, 1071, 1100, 1120, 1161, 1174, 1185, 1242, 1285, 1332, 1357, 1411, 1420, 1433, 1485, 1502, 1519, 1527, 1658, 1728, 3027, 3031, 3071, 3098, 3113, 3119, 3127, 3145, 3211, 3495, 3582
Zero-point energy: 4.503 eV
Entropy at 298.15 K (vibrations below 60 cm^-1 counted as 60): 387.4 J/(mol K)
Rotational constants (GHz): 3.200, 1.507, 1.154

C/C(=C\[C@@H]1CO1)CN, C6H11NO:

Frequencies (harmonic, cm-1): 52, 67, 96, 154, 193, 244, 287, 332, 427, 454, 506, 588, 814, 831, 843, 865, 898, 953, 965, 1050, 1055, 1073, 1095, 1144, 1161, 1173, 1196, 1244, 1286, 1309, 1352, 1422, 1422, 1448, 1484, 1500, 1512, 1528, 1657, 1733, 3002, 3042, 3056, 3105, 3107, 3144, 3146, 3170, 3200, 3503, 3592
Zero-point energy: 4.493 eV
Entropy at 298.15 K (vibrations below 60 cm^-1 counted as 60): 397.5 J/(mol K)
Rotational constants (GHz): 4.786, 0.942, 0.874

C/C(=C/[C@@H]1CO1)Oc1ccccc1, C11H12O2:

Frequencies (harmonic, cm-1): 24, 39, 68, 135, 146, 155, 191, 234, 317, 357, 420, 430, 462, 498, 510, 559, 621, 657, 705, 765, 794, 828, 842, 862, 868, 912, 931, 967, 982, 999, 1018, 1033, 1044, 1071, 1097, 1100, 1140, 1166, 1171, 1178, 1185, 1221, 1259, 1279, 1317, 1322, 1354, 1419, 1435, 1482, 1492, 1500, 1528, 1530, 1640, 1648, 1748, 3043, 3107, 3109, 3145, 3172, 3184, 3190, 3191, 3199, 3203, 3207, 3213
Zero-point energy: 5.556 eV
Entropy at 298.15 K (vibrations below 60 cm^-1 counted as 60): 455.3 J/(mol K)
Rotational constants (GHz): 1.565, 0.425, 0.395

C/C(=C\[C@@H]1CO1)Oc1ccccc1, C11H12O2:

Frequencies (harmonic, cm-1): 25, 44, 63, 76, 126, 156, 181, 272, 317, 400, 402, 419, 465, 496, 498, 546, 624, 629, 706, 770, 818, 822, 844, 854, 859, 907, 933, 976, 983, 1003, 1020, 1035, 1044, 1067, 1090, 1094, 1147, 1164, 1172, 1179, 1188, 1228, 1260, 1291, 1316, 1343, 1344, 1430, 1453, 1483, 1488, 1496, 1528, 1529, 1641, 1644, 1730, 3054, 3104, 3118, 3155, 3172, 3184, 3185, 3193, 3200, 3202, 3208, 3214
Zero-point energy: 5.555 eV
Entropy at 298.15 K (vibrations below 60 cm^-1 counted as 60): 461.5 J/(mol K)
Rotational constants (GHz): 1.258, 0.477, 0.405